**Reaction thermochemistry, computed (isolated molecules, 298.15 K, machine-learned potential, ±0.05 eV)**

reaction,heat of reaction (eV),ΔG (eV)
CC(c1csc(NC(=O)c2cocn2)n1)c1cnn(CC=O)n1 + C (methane) = CC(c1csc(NC(=O)c2cocn2)n1)c1cnn(C)n1 + CC=O (acetaldehyde),0.048,-0.067